Distorted molecules, calculated positions (Å) and forces (eV/Å, ±0.009). Atoms in the order of the SMILES, hydrogens last

## O=CCC(=O)/C=C(\O)C1CC1

Energy above the relaxed shape: 0.510 eV

O1: at (-1.461, 2.091, -4.065); force (0.961, 0.477, 2.460)
C2: at (-1.022, 2.355, -2.926); force (-1.475, -0.394, -3.317)
C3: at (-1.646, 1.841, -1.690); force (-1.536, 0.131, -0.049)
C4: at (-0.586, 1.416, -0.737); force (-2.092, -2.395, -0.032)
O5: at (0.244, 2.211, -0.380); force (2.094, 2.056, 0.684)
C6: at (-0.641, 0.074, -0.244); force (1.207, 0.546, 0.520)
C7: at (0.344, -0.327, 0.634); force (-2.166, -3.162, -1.017)
O8: at (1.289, 0.423, 1.038); force (1.615, 0.457, 1.175)
C9: at (0.365, -1.751, 1.115); force (0.952, 1.036, 1.244)
C10: at (1.708, -2.398, 1.409); force (0.058, 2.491, 0.055)
C11: at (0.873, -1.944, 2.581); force (-0.876, -2.856, -2.316)
H12: at (-0.167, 3.002, -2.826); force (0.569, 0.324, 0.172)
H13: at (-2.199, 2.659, -1.185); force (0.367, -0.112, -0.300)
H14: at (-2.416, 1.086, -1.949); force (0.721, 0.225, 0.207)
H15: at (-1.352, -0.626, -0.592); force (-0.578, -0.445, -0.205)
H16: at (1.125, 1.284, 0.621); force (0.075, 1.132, -0.378)
H17: at (-0.433, -2.390, 0.811); force (-0.347, -0.052, -0.243)
H18: at (2.566, -1.761, 1.142); force (-0.461, -0.504, 0.276)
H19: at (1.807, -3.406, 1.174); force (0.088, -1.515, -0.197)
H20: at (1.200, -1.087, 3.039); force (0.466, 1.668, 1.299)
H21: at (0.363, -2.762, 3.117); force (0.357, 0.893, -0.037)

## FC(F)(F)O[C@@H]1C=CCC[C@@H]1Br

Energy above the relaxed shape: 9.185 eV

F1: at (2.391, 0.390, -2.158); force (0.372, 0.678, 2.788)
C2: at (2.504, 0.433, -0.804); force (0.297, -0.273, 2.854)
F3: at (3.226, -0.970, -0.504); force (-1.649, 4.509, -0.694)
F4: at (3.283, 1.606, -0.293); force (-2.035, -4.300, -2.237)
O5: at (1.295, 0.480, -0.035); force (5.870, 1.238, -2.747)
C6: at (0.377, -0.509, -0.496); force (13.624, -9.452, 11.620)
C7: at (-0.432, -0.004, -1.242); force (-8.802, 4.906, -13.076)
C8: at (-1.463, 0.522, -0.686); force (-7.055, 1.074, -8.784)
C9: at (-2.131, 0.438, 0.498); force (0.511, -0.526, 5.935)
C10: at (-0.735, 0.198, 1.551); force (-8.275, 1.307, 2.538)
C11: at (-0.108, -0.987, 1.153); force (-0.733, 0.387, -7.118)
Br12: at (1.116, -1.525, 2.287); force (2.931, -1.571, 1.987)
H13: at (1.024, -1.341, -0.891); force (-0.915, 0.411, 0.424)
H14: at (-0.283, -0.016, -2.495); force (-0.382, 0.266, 3.704)
H15: at (-2.387, 0.759, -1.765); force (2.394, 0.023, 3.010)
H16: at (-2.602, 1.398, 0.707); force (0.128, -0.020, 0.444)
H17: at (-2.946, -0.362, 0.765); force (1.759, 1.114, -1.160)
H18: at (-0.341, 1.169, 1.691); force (1.266, 0.396, -0.035)
H19: at (-1.380, -0.072, 2.461); force (1.307, 0.721, -0.448)
H20: at (-0.792, -1.711, 0.758); force (-0.613, -0.891, 0.997)